Conformers, calculated (gas phase, atoms numbered as in the SMILES, hydrogens last, machine-learned potential, ±0.4 kJ/mol):

CC(C)(C(F)F)[C@H](O)c1cncc(S(=O)(=O)c2cc(Br)no2)n1:

conformer,shape,energy above the lowest (kJ/mol)
1,C1-C2-C4-F5 -60°; C1-C2-C7-O8 -176°; C2-C7-O8-H32 -95°; C2-C7-C9-C10 -85°; C12-C13-S14-O15 129°; hydrogen bond O8-H···N23 2.09 Å,0.0
2,C1-C2-C4-F5 -59°; C1-C2-C7-O8 -174°; C2-C7-O8-H32 -95°; C2-C7-C9-C10 -87°; C12-C13-S14-O15 -118°; hydrogen bond O8-H···N23 2.11 Å,0.6
3,C1-C2-C4-F5 -56°; C1-C2-C7-O8 -51°; C2-C7-O8-H32 -69°; C2-C7-C9-C10 -99°; C12-C13-S14-O15 -117°,3.1
4,C1-C2-C4-F5 68°; C1-C2-C7-O8 -48°; C2-C7-O8-H32 -86°; C2-C7-C9-C10 -87°; C12-C13-S14-O15 -129°; hydrogen bond O8-H···N23 2.20 Å,5.7
5,C1-C2-C4-F5 -62°; C1-C2-C7-O8 66°; C2-C7-O8-H32 -92°; C2-C7-C9-C10 -95°; C12-C13-S14-O15 -119°; hydrogen bond O8-H···N23 2.14 Å,9.4

CC(C)(C(F)F)[C@]1(NN)COCS[C@H](/C=N\O)[C@H]1C(N)=O:

conformer,shape,energy above the lowest (kJ/mol)
1,C1-C2-C4-F5 65°; C1-C2-C7-N8 -37°; C2-C7-N8-N9 -179°; C7-N8-N9-H30 118°; S13-C14-C15-N16 -70°,0.0
2,C1-C2-C4-F5 53°; C1-C2-C7-N8 174°; C2-C7-N8-N9 98°; C7-N8-N9-H30 102°; S13-C14-C15-N16 81°,0.9
3,C1-C2-C4-F5 -153°; C1-C2-C7-N8 -156°; C2-C7-N8-N9 -171°; C7-N8-N9-H30 -112°; S13-C14-C15-N16 90°; hydrogen bond N9-H···O21 2.13 Å,3.0
4,C1-C2-C4-F5 -53°; C1-C2-C7-N8 -177°; C2-C7-N8-N9 -173°; C7-N8-N9-H30 138°; S13-C14-C15-N16 -73°,7.2
5,C1-C2-C4-F5 -63°; C1-C2-C7-N8 -77°; C2-C7-N8-N9 -79°; C7-N8-N9-H30 156°; S13-C14-C15-N16 -106°; hydrogen bond N9-H···O11 2.20 Å,11.8

CC(C)(C(F)F)[C@]1(NN)COCS[C@H](/C=N\O)[C@@H]1C(N)=O:

conformer,shape,energy above the lowest (kJ/mol)
1,C1-C2-C4-F5 -63°; C1-C2-C7-N8 166°; C2-C7-N8-N9 -75°; C7-N8-N9-H30 -76°; S13-C14-C15-N16 153°; hydrogen bond N9-H···O11 2.21 Å,0.0
2,C1-C2-C4-F5 -179°; C1-C2-C7-N8 -65°; C2-C7-N8-N9 89°; C7-N8-N9-H30 103°; S13-C14-C15-N16 95°; hydrogen bond N8-H···O11 1.98 Å,2.8
3,C1-C2-C4-F5 -67°; C1-C2-C7-N8 42°; C2-C7-N8-N9 -81°; C7-N8-N9-H30 103°; S13-C14-C15-N16 163°,8.4
4,C1-C2-C4-F5 49°; C1-C2-C7-N8 44°; C2-C7-N8-N9 -71°; C7-N8-N9-H30 112°; S13-C14-C15-N16 158°,15.2
5,C1-C2-C4-F5 -171°; C1-C2-C7-N8 62°; C2-C7-N8-N9 88°; C7-N8-N9-H30 -143°; S13-C14-C15-N16 -134°; hydrogen bond N8-H···O11 2.25 Å; hydrogen bond N20-H···O17 2.01 Å,27.0

CC(C)(C(F)F)[C@]12C[C@]1([Si](C)(C)C)C[C@H]([N+](=O)[O-])CO2:

conformer,shape,energy above the lowest (kJ/mol)
1,C1-C2-C4-F5 59°; C1-C2-C7-C8 31°; C8-C9-Si10-C11 96°; C14-C15-N16-O17 4°,0.0
2,C1-C2-C4-F5 -46°; C1-C2-C7-C8 -60°; C8-C9-Si10-C11 176°; C14-C15-N16-O17 2°,1.9
3,C1-C2-C4-F5 -49°; C1-C2-C7-C8 50°; C8-C9-Si10-C11 47°; C14-C15-N16-O17 -179°,7.9
4,C1-C2-C4-F5 -177°; C1-C2-C7-C8 -72°; C8-C9-Si10-C11 -69°; C14-C15-N16-O17 -169°,10.5

CC(C)(C(F)F)[C@]12C[C@@]1([Si](C)(C)C)C[C@H]([N+](=O)[O-])CO2:

conformer,shape,energy above the lowest (kJ/mol)
1,C1-C2-C4-F5 -56°; C1-C2-C7-C8 39°; C8-C9-Si10-C11 105°; C14-C15-N16-O17 -78°,0.0
2,C1-C2-C4-F5 -57°; C1-C2-C7-C8 36°; C8-C9-Si10-C11 113°; C14-C15-N16-O17 -124°,0.4
3,C1-C2-C4-F5 56°; C1-C2-C7-C8 159°; C8-C9-Si10-C11 -135°; C14-C15-N16-O17 -76°,9.4
4,C1-C2-C4-F5 65°; C1-C2-C7-C8 -88°; C8-C9-Si10-C11 -3°; C14-C15-N16-O17 -67°,9.7
5,C1-C2-C4-F5 -164°; C1-C2-C7-C8 -81°; C8-C9-Si10-C11 0°; C14-C15-N16-O17 12°,12.3

CC(C)(C(F)F)[C@]12C[C@@]1([Si](C)(C)C)C[C@@H]([N+](=O)[O-])CO2:

conformer,shape,energy above the lowest (kJ/mol)
1,C1-C2-C4-F5 -56°; C1-C2-C7-C8 164°; C8-C9-Si10-C11 -141°; C14-C15-N16-O17 180°,0.0
2,C1-C2-C4-F5 -56°; C1-C2-C7-C8 162°; C8-C9-Si10-C11 -131°; C14-C15-N16-O17 -109°,5.1
3,C1-C2-C4-F5 63°; C1-C2-C7-C8 40°; C8-C9-Si10-C11 -138°; C14-C15-N16-O17 -149°,6.4
4,C1-C2-C4-F5 56°; C1-C2-C7-C8 32°; C8-C9-Si10-C11 110°; C14-C15-N16-O17 164°,7.2
5,C1-C2-C4-F5 -49°; C1-C2-C7-C8 173°; C8-C9-Si10-C11 90°; C14-C15-N16-O17 -178°,10.4